Dissociation curves, calculated (isolated molecules, molecules kept rigid in the shapes that they have in contact, zero with the same shapes far apart, from a machine-learned potential, ±0.1 kcal/mol)

OC[C@@H]1C=CC1 and CF (fluoromethane), O···C:

distance (Å): interaction energy (kcal/mol)
2.81: -1.0
3.01: -3.7
3.21: -4.2
3.41: -3.9
3.61: -3.4
3.91: -2.5
4.21: -1.9
4.71: -1.1
5.21: -0.7
6.21: -0.3
7.21: -0.2
9.21: -0.1

BrC1=CCCC1 and N (ammonia), Br···N:

3.38: -2.1
3.58: -3.1
3.78: -3.3
3.98: -3.2
4.18: -2.9
4.48: -2.3
4.78: -1.8
5.28: -1.2
5.78: -0.8
6.78: -0.3
7.78: -0.2
9.78: -0.1